# Computed geometry of C[Si](C)(C)[C@@]1([N+](=O)[O-])CCCCC[C@@H]1C#N, C11H20N2O2Si (isolated molecules, Å, at the energy minimum)

Rotational constants (GHz): 0.658, 0.456, 0.388

36
C[Si](C)(C)[C@@]1([N+](=O)[O-])CCCCC[C@@H]1C#N
H -0.12 -2.95 0.69
H -0.55 3.57 2.00
H -0.87 2.72 -1.51
H 0.91 3.11 1.11
H 3.02 -0.37 -0.66
H 0.32 -2.39 -2.28
C -0.48 -2.58 -0.27
O 1.96 0.13 1.51
H 2.07 -2.36 0.21
C 0.62 -2.80 -1.31
C -2.43 1.02 1.77
C 1.51 1.57 -1.09
C 1.96 -2.21 -0.87
H -1.71 -1.17 0.72
C -0.98 -1.15 -0.08
Si -1.00 1.56 0.70
H -1.51 -0.84 -0.99
N 1.96 2.63 -1.22
H -2.22 1.58 -1.46
H -2.34 3.12 -0.63
H -3.19 0.47 1.22
N 0.83 -0.33 1.43
H -1.35 -3.18 -0.53
H -2.09 0.40 2.60
H 2.77 -2.77 -1.33
C 0.97 0.21 -1.01
H 0.31 0.11 -1.87
H -2.90 1.91 2.19
H 0.73 -3.87 -1.46
C 2.18 -0.75 -1.22
C -1.65 2.31 -0.88
H 2.43 -0.66 -2.28
C 0.03 -0.03 0.20
O 0.28 -0.97 2.32
C 0.07 2.73 1.68
H 0.45 2.24 2.58